Conformers, calculated (gas phase, atoms numbered as in the SMILES, hydrogens last, ±0.004 eV)

CC(C)(C)[C@H]1CCC[C@H]2C[C@@H](CCO)CC[C@@H]2C1

conformer,shape,relative energy (eV)
1,C1-C2-C5-C6 -65°; C10-C11-C12-C13 -176°; C11-C12-C13-O14 57°; C12-C13-O14-H43 61°; C8 on C9 equatorial; C12 on C11 equatorial; C18 on C17 equatorial,0.000
2,C1-C2-C5-C6 -64°; C10-C11-C12-C13 -63°; C11-C12-C13-O14 -174°; C12-C13-O14-H43 -176°; C8 on C9 equatorial; C12 on C11 equatorial; C18 on C17 equatorial,0.016
3,C1-C2-C5-C6 55°; C10-C11-C12-C13 -64°; C11-C12-C13-O14 -174°; C12-C13-O14-H43 -61°; C8 on C9 equatorial; C12 on C11 equatorial; C18 on C17 equatorial,0.018
4,C1-C2-C5-C6 56°; C10-C11-C12-C13 -63°; C11-C12-C13-O14 79°; C12-C13-O14-H43 176°; C8 on C9 equatorial; C12 on C11 equatorial; C18 on C17 equatorial,0.047
5,C1-C2-C5-C6 -175°; C10-C11-C12-C13 -64°; C11-C12-C13-O14 -59°; C12-C13-O14-H43 -178°; C8 on C9 equatorial; C12 on C11 equatorial; C18 on C17 equatorial,0.064

CC(C)(C)[C@H]1CCC[C@@H]2C[C@H](CCO)CC[C@H]2C1

conformer,shape,relative energy (eV)
1,C1-C2-C5-C6 180°; C10-C11-C12-C13 175°; C11-C12-C13-O14 -58°; C12-C13-O14-H43 -62°; C8 on C9 equatorial; C12 on C11 equatorial; C18 on C17 equatorial,0.000
2,C1-C2-C5-C6 -180°; C10-C11-C12-C13 172°; C11-C12-C13-O14 -176°; C12-C13-O14-H43 -177°; C8 on C9 equatorial; C12 on C11 equatorial; C18 on C17 equatorial,0.017
3,C1-C2-C5-C6 165°; C10-C11-C12-C13 173°; C11-C12-C13-O14 -177°; C12-C13-O14-H43 57°; C8 on C9 equatorial; C12 on C11 equatorial; C18 on C17 equatorial,0.021
4,C1-C2-C5-C6 165°; C10-C11-C12-C13 172°; C11-C12-C13-O14 75°; C12-C13-O14-H43 60°; C8 on C9 equatorial; C12 on C11 equatorial; C18 on C17 equatorial,0.055
5,C1-C2-C5-C6 180°; C10-C11-C12-C13 -62°; C11-C12-C13-O14 178°; C12-C13-O14-H43 58°; C8 on C9 equatorial; C12 on C11 equatorial; C18 on C17 equatorial,0.058

Nc1ccc(CC[C@H](Br)c2ccco2)cc1

conformer,shape,relative energy (eV)
1,H17-N1-C2-C3 27°; C4-C5-C6-C7 67°; C5-C6-C7-C8 59°; C6-C7-C8-Br9 -176°; C7-C8-C10-C11 -132°,0.000
2,H17-N1-C2-C3 -27°; C4-C5-C6-C7 -74°; C5-C6-C7-C8 -57°; C6-C7-C8-Br9 -64°; C7-C8-C10-C11 -134°,0.004
3,H17-N1-C2-C3 -156°; C4-C5-C6-C7 102°; C5-C6-C7-C8 -57°; C6-C7-C8-Br9 -63°; C7-C8-C10-C11 -132°,0.008
4,H17-N1-C2-C3 -156°; C4-C5-C6-C7 -93°; C5-C6-C7-C8 180°; C6-C7-C8-Br9 -176°; C7-C8-C10-C11 -134°,0.051

CC(=O)NCC(=O)Oc1ccccc1

conformer,shape,relative energy (eV)
1,C1-C2-N4-C5 180°; C2-N4-C5-C6 179°; N4-C5-C6-O7 -1°; C5-C6-O8-C9 180°; C6-O8-C9-C10 -73°,0.000
2,C1-C2-N4-C5 167°; C2-N4-C5-C6 -76°; N4-C5-C6-O7 -9°; C5-C6-O8-C9 180°; C6-O8-C9-C10 64°,0.025
3,C1-C2-N4-C5 166°; C2-N4-C5-C6 -85°; N4-C5-C6-O7 -7°; C5-C6-O8-C9 179°; C6-O8-C9-C10 -67°,0.036
4,C1-C2-N4-C5 -173°; C2-N4-C5-C6 56°; N4-C5-C6-O7 -153°; C5-C6-O8-C9 -171°; C6-O8-C9-C10 -112°,0.058

CC(=O)C[C@H]1CCNCN1

conformer,shape,relative energy (eV)
1,C1-C2-C4-C5 -49°; C2-C4-C5-C6 -178°; C4 on C5 equatorial,0.000
2,C1-C2-C4-C5 -175°; C2-C4-C5-C6 70°; C4 on C5 equatorial,0.012
3,C1-C2-C4-C5 81°; C2-C4-C5-C6 63°; C4 on C5 equatorial,0.050
4,C1-C2-C4-C5 -106°; C2-C4-C5-C6 -73°; C4 on C5 equatorial,0.064
5,C1-C2-C4-C5 -175°; C2-C4-C5-C6 174°; C4 on C5 axial; hydrogen bond N10-H···O3 2.29 Å,0.079

COC(C)(C)Sc1nc(Cl)no1

conformer,shape,relative energy (eV)
1,C1-O2-C3-C4 -43°; O2-C3-S6-C7 -179°; C3-S6-C7-N8 -5°,0.000
2,C1-O2-C3-C4 -61°; O2-C3-S6-C7 -91°; C3-S6-C7-N8 16°,0.033
3,C1-O2-C3-C4 175°; O2-C3-S6-C7 -60°; C3-S6-C7-N8 -164°,0.038
4,C1-O2-C3-C4 -44°; O2-C3-S6-C7 -174°; C3-S6-C7-N8 166°,0.067